Calculated deprotonation enthalpies (gas phase, 298.15 K, from a machine-learned potential, ±0.4 kcal/mol)

**C[SiH2]S**

| ion formed | atom | deprotonation enthalpy (kcal/mol) |
| --- | --- | --- |
| C[SiH2][S-] | S | 335.6 |

**C[SiH2]S(C)(=O)=O**

| ion formed | atom | deprotonation enthalpy (kcal/mol) |
| --- | --- | --- |
| [CH2-]S(=O)(=O)[SiH2]C | C | 362.0 |

**N#CC[SiH2]C(=O)O**

| ion formed | atom | deprotonation enthalpy (kcal/mol) |
| --- | --- | --- |
| N#CC[SiH2]C(=O)[O-] | O | 327.3 |
| N#C[CH-][SiH2]C(=O)O | C | 342.2 |

**N#CC[SiH2]CF**

| ion formed | atom | deprotonation enthalpy (kcal/mol) |
| --- | --- | --- |
| N#C[CH-][SiH2]CF | C | 349.8 |